# Computed torsional profiles (isolated molecules, the rest relaxed at each angle, atoms numbered as in the SMILES, hydrogens last, machine-learned potential, ±0.4 kJ/mol)

## CC(C)(C)[C@@H]1COC1=O

{"c1_c2_c5_c6_angle_degrees": 0, "torsional_energy_kj_per_mol": 21.7}
{"c1_c2_c5_c6_angle_degrees": 60, "torsional_energy_kj_per_mol": 0.1}
{"c1_c2_c5_c6_angle_degrees": 120, "torsional_energy_kj_per_mol": 22.1}
{"c1_c2_c5_c6_angle_degrees": 180, "torsional_energy_kj_per_mol": 0.1}
{"c1_c2_c5_c6_angle_degrees": 240, "torsional_energy_kj_per_mol": 21.9}
{"c1_c2_c5_c6_angle_degrees": 300, "torsional_energy_kj_per_mol": 0.3}

## O=[N+]([O-])c1ccc(/C=C/Br)cc1

{"o1_n2_c4_c5_angle_degrees": 0, "torsional_energy_kj_per_mol": 0.0}
{"o1_n2_c4_c5_angle_degrees": 60, "torsional_energy_kj_per_mol": 15.7}
{"o1_n2_c4_c5_angle_degrees": 120, "torsional_energy_kj_per_mol": 15.6}
{"o1_n2_c4_c5_angle_degrees": 180, "torsional_energy_kj_per_mol": 0.0}
{"o1_n2_c4_c5_angle_degrees": 240, "torsional_energy_kj_per_mol": 15.6}
{"o1_n2_c4_c5_angle_degrees": 300, "torsional_energy_kj_per_mol": 15.7}

## C#CCS(=O)(=O)O

{"c2_c3_s4_o5_angle_degrees": 0, "torsional_energy_kj_per_mol": 19.6}
{"c2_c3_s4_o5_angle_degrees": 60, "torsional_energy_kj_per_mol": 6.0}
{"c2_c3_s4_o5_angle_degrees": 120, "torsional_energy_kj_per_mol": 16.1}
{"c2_c3_s4_o5_angle_degrees": 180, "torsional_energy_kj_per_mol": 0.6}
{"c2_c3_s4_o5_angle_degrees": 240, "torsional_energy_kj_per_mol": 16.1}
{"c2_c3_s4_o5_angle_degrees": 300, "torsional_energy_kj_per_mol": 6.0}